Isomers, computed (gas phase, 298.15 K, ±1 kJ/mol)

**C9H13BrN3O3PS2**

isomer: enthalpy above the lowest of these (kJ/mol)
CP(C)[C@@]1(O)C[C@H](S)S[C@@H]1NC(=O)c1nnc(Br)o1: 4
CP(C)[C@@]1(O)C[C@@H](S)S[C@H]1NC(=O)c1nnc(Br)o1: 2
CP(C)[C@@]1(O)C[C@H](S)S[C@H]1NC(=O)c1nnc(Br)o1: 2
CP(C)[C@@]1(O)C[C@@H](S)S[C@@H]1NC(=O)c1nnc(Br)o1: 0

**C7H10N2O**

C=C[C@@H](CN)O/C=C\C#N: 2
C=C[C@@H](CN)O/C=C/C#N: 0

**C8H12F2O2**

CC(C)CC(=O)/C=C(/O)C(F)F: 35
CC(C)CC(=O)/C=C(\O)C(F)F: 0

**C15H21NO**

CC(=O)Nc1cccc(/C=C\CC(C)(C)C)c1: 7
CC(=O)Nc1cccc(/C=C/CC(C)(C)C)c1: 0